Bond strengths, calculated (isolated molecules, 298.15 K, machine-learned potential, ±0.019 eV)

SCC=NCC1CC1

| bond | radicals formed | bond dissociation enthalpy (eV) |
| --- | --- | --- |
| C-H | SCC=NCC1[CH]C1 + [H] | 4.728 |
| C-H | SCC=NC[C]1CC1 + [H] | 4.654 |
| C-H | SC[C]=NCC1CC1 + [H] | 4.265 |
| S-H | [S]CC=NCC1CC1 + [H] | 3.805 |
| C-C | [CH2]N=CCS + [CH]1CC1 | 3.777 |
| C-C | [CH2]S + [CH]=NCC1CC1 | 3.654 |
| C-H | SCC=N[CH]C1CC1 + [H] | 3.607 |
| C-H | S[CH]C=NCC1CC1 + [H] | 3.524 |
| C-N | [N]=CCS + [CH2]C1CC1 | 3.200 |
| C-S | [SH] + [CH2]C=NCC1CC1 | 2.784 |

SCC=NCCl

| bond | radicals formed | bond dissociation enthalpy (eV) |
| --- | --- | --- |
| C-H | SC[C]=NCCl + [H] | 4.313 |
| S-H | [S]CC=NCCl + [H] | 3.812 |
| C-C | [CH2]S + [CH]=NCCl | 3.712 |
| C-H | SCC=N[CH]Cl + [H] | 3.678 |
| C-H | S[CH]C=NCCl + [H] | 3.537 |
| C-N | [N]=CCS + [CH2]Cl | 3.186 |
| C-Cl | [CH2]N=CCS + [Cl] | 3.087 |
| C-S | [SH] + [CH2]C=NCCl | 2.645 |